# Calculated conformers of CC(=O)OCOCOCc1ccc(C#N)cc1 (isolated molecules, atoms numbered as in the SMILES, hydrogens last, from a machine-learned potential, ±0.4 kJ/mol)

conformer: shape | ΔE (kJ/mol)
1: C1-C2-O4-C5 179°; C2-O4-C5-O6 161°; O4-C5-O6-C7 -95°; C5-O6-C7-O8 56°; O6-C7-O8-C9 66° | 0.0
2: C1-C2-O4-C5 179°; C2-O4-C5-O6 -179°; O4-C5-O6-C7 -74°; C5-O6-C7-O8 -69°; O6-C7-O8-C9 -68° | 3.8
3: C1-C2-O4-C5 178°; C2-O4-C5-O6 -178°; O4-C5-O6-C7 72°; C5-O6-C7-O8 67°; O6-C7-O8-C9 69° | 5.2
4: C1-C2-O4-C5 179°; C2-O4-C5-O6 177°; O4-C5-O6-C7 -75°; C5-O6-C7-O8 -68°; O6-C7-O8-C9 -64° | 5.4